Acidities, calculated (isolated molecules, 298.15 K, ±0.02 eV)

**CCN1CCN(S)CC1**

| ion formed | atom | deprotonation enthalpy (eV) |
| --- | --- | --- |
| CCN1CCN([S-])CC1 | S | 15.295 |

**CC(C)(C)C=CC=CN**

| ion formed | atom | deprotonation enthalpy (eV) |
| --- | --- | --- |
| CC(C)(C)C=CC=C[NH-] | N | 15.739 |

**Cc1csc(CN)n1**

| ion formed | atom | deprotonation enthalpy (eV) |
| --- | --- | --- |
| Cc1csc(C[NH-])n1 | N | 16.615 |

**CCC1CCN(CO)C1**

| ion formed | atom | deprotonation enthalpy (eV) |
| --- | --- | --- |
| CCC1CCN(C[O-])C1 | O | 16.073 |

**OCNC(=S)NF**

| ion formed | atom | deprotonation enthalpy (eV) |
| --- | --- | --- |
| OCNC(=S)[N-]F | N | 14.066 |
| OC[N-]C(=S)NF | N | 14.504 |

**NCC(=O)NC[SiH3]**

| ion formed | atom | deprotonation enthalpy (eV) |
| --- | --- | --- |
| NCC(=O)[N-]C[SiH3] | N | 15.277 |
| N[CH-]C(=O)NC[SiH3] | C | 16.224 |

**CC(O[N+](=O)[O-])C(=O)O**

| ion formed | atom | deprotonation enthalpy (eV) |
| --- | --- | --- |
| CC(O[N+](=O)[O-])C(=O)[O-] | O | 14.332 |

**C#CCSCC#C**

| ion formed | atom | deprotonation enthalpy (eV) |
| --- | --- | --- |
| [C-]#CCSCC#C | C | 16.072 |

**CC(=NO)[N+](=O)[O-]**

| ion formed | atom | deprotonation enthalpy (eV) |
| --- | --- | --- |
| CC(=N[O-])[N+](=O)[O-] | O | 14.528 |